## Computed reaction enthalpies from bond strengths (isolated molecules, 298.15 K, bond dissociation enthalpies in kcal/mol, ±0.5 kcal/mol)

COCCC(=O)OC(C)CCCl + N (ammonia) → NCl + CCC(C)OC(=O)CCOC
Broken: Cl-C in COCCC(=O)OC(C)CCCl 86.1, N-H in N (ammonia) 107.2
Formed: Cl-N in NCl 61.3, C-H in CCC(C)OC(=O)CCOC 101.1
ΔH = 193.3 - 162.4 = 30.9 kcal/mol

COCCC(C)OC(C)=O + N (ammonia) → CN (methylamine) + COCCCOC(C)=O
Broken: C-C in COCCC(C)OC(C)=O 90.6, N-H in N (ammonia) 107.2
Formed: C-N in CN (methylamine) 84.2, C-H in COCCCOC(C)=O 98.7
ΔH = 197.8 - 182.9 = 14.9 kcal/mol

COc1ccc(CC(=O)OC(C)C)cc1 + S (hydrogen sulfide) → CC(C)S + COc1ccc(CC(=O)O)cc1
Broken: C-O in COc1ccc(CC(=O)OC(C)C)cc1 90.7, S-H in S (hydrogen sulfide) 90.9
Formed: C-S in CC(C)S 73.7, O-H in COc1ccc(CC(=O)O)cc1 108.9
ΔH = 181.6 - 182.6 = -1.0 kcal/mol

CSCC(=O)OC(C)C + O (water) → CSCC(=O)OC(C)CO + [H][H] (hydrogen)
Broken: C-H in CSCC(=O)OC(C)C 103.1, O-H in O (water) 118.6
Formed: C-O in CSCC(=O)OC(C)CO 95.6, H-H in [H][H] (hydrogen) 104.1
ΔH = 221.7 - 199.7 = 22.0 kcal/mol